Computed electron affinities of radicals (gas phase, 298.15 K, machine-learned potential, ±2 kJ/mol)

| radical | anion | electron affinity (kJ/mol) |
| --- | --- | --- |
| CC(C)(C)C[C](C(=O)O)C(=O)O | CC(C)(C)C[C-](C(=O)O)C(=O)O | 298.9 |
| CC(C)(C)CC(C([O])=O)C(=O)O | CC(C)(C)CC(C(=O)[O-])C(=O)O | 436.7 |